# Heats of reaction (computed, gas phase, 298.15 K, ±0.7 kcal/mol)

reaction: heat of reaction (kcal/mol) | Gibbs energy of reaction (kcal/mol)
O=C(CC1CC1)SCF + [H][H] = CC(C)CC(=O)SCF: -38.5 | -30.4
O=C(CC1CC1)SCF + C = CCC1CC1 + O=CSCF: 10.4 | 8.4
CSC(C)CCCc1ccccc1 + C = CCCCc1ccccc1 + CCSC: 5.4 | 1.5
CSC(C)CCCc1ccccc1 + ClCl = CC(CCCc1ccccc1)SCCl + Cl: -26.8 | -25.9
CC(=O)C1COC([N+](=O)[O-])C1 + CN = CN=C(C)C1COC([N+](=O)[O-])C1 + O: -1.1 | -0.2
CC(=O)C1COC([N+](=O)[O-])C1 + NO = CC(=NO)C1COC([N+](=O)[O-])C1 + O: -10.9 | -9.6
NC(N)C(=O)OCS + C = CC(=O)OCS + NCN: 3.9 | 1.6
NC(N)C(=O)OCS + ClCl = NC(N)(Cl)C(=O)OCS + Cl: -33.5 | -32.7
O=C(F)CC1CCC1 + C = CC(=O)F + CC1CCC1: 2.9 | 0.8
O=C(F)CC1CCC1 + ClCl = O=C(F)CC1CCC1Cl + Cl: -32.1 | -31.6
COc1cnccc1OC(C)=O + ClCl = COc1c(OC(C)=O)ccnc1Cl + Cl: -28.1 | -27.7
COc1cnccc1OC(C)=O + ClCl = COc1cncc(Cl)c1OC(C)=O + Cl: -27.2 | -26.7